Bonds broken and formed (calculated, gas phase, 298.15 K, bond dissociation enthalpies in kcal/mol, from a machine-learned potential, ±0.5 kcal/mol)

CC(C)c1cncnn1 + chlorine (ClCl) → CC(Cl)c1cncnn1 + chloromethane (CCl)
Broken: C-C in CC(C)c1cncnn1 77.3, Cl-Cl in chlorine (ClCl) 57.8
Formed: C-Cl in CC(Cl)c1cncnn1 71.4, C-Cl in chloromethane (CCl) 83.6
ΔH = 135.1 - 155.0 = -19.9 kcal/mol